Conformers of C1C[C@H]2NCS[C@@H]2CN1 (computed, gas phase, atoms numbered as in the SMILES, hydrogens last, ±0.004 eV)

| conformer | shape | relative energy (eV) |
| --- | --- | --- |
| 1 | N4 on C3 equatorial; S6 on C7 equatorial | 0.000 |
| 2 | N4 on C3 equatorial; S6 on C7 equatorial | 0.122 |
| 3 | differs in other angles | 0.247 |